## Computed geometry and vibrations (gas phase, Å, at the energy minimum)

### Cc1nnc(Cl)n1[C@@H](C)[C@@]12CNCC[C@@H]1CC[C@H]2OC(F)(F)F, C14H20ClF3N4O

43
C14H20ClF3N4O
F -4.0323 1.2030 -2.2401
N -0.6435 -0.5906 1.9115
C -0.5891 0.9853 -1.6216
H -1.6313 2.3266 0.5030
H 3.0816 0.2119 0.8393
H 0.9811 0.9902 -3.0907
C -2.7877 1.6440 -2.2313
H -1.8433 1.7208 2.1398
N 2.1939 -0.2125 0.6059
H -0.5727 0.5024 -3.7241
Cl -2.4112 -2.4906 1.1336
O -2.0147 0.7062 -1.6785
C -0.9591 0.3025 0.7903
H 3.0737 -2.0919 0.5039
N -0.7150 -2.4193 3.1715
F -2.7618 2.8012 -1.5513
C 2.4229 -1.4658 -0.1043
C 0.0853 0.4136 -2.8657
H -0.2468 2.2145 1.5857
H 0.3427 1.5191 3.7700
H 1.5609 1.1553 2.5343
C -1.1701 1.7284 1.2842
C 0.4267 -1.0448 -2.5166
H 0.7098 -2.4790 0.6529
C 0.9962 0.7473 3.3650
N 0.1917 -1.5328 3.7223
C 0.0847 -1.2463 -1.0233
H -0.1390 -1.7462 -3.1263
F -2.4409 1.9476 -3.4878
H -0.4543 2.0612 -1.5066
C 0.2165 -0.4562 2.9778
C 1.4115 0.7207 -0.1904
H -0.9068 -1.6942 -0.9591
H 1.2302 -3.0593 -0.9183
C -0.0092 0.1856 -0.4334
H -1.9230 -0.0577 0.4392
H 1.6865 0.4388 4.1451
H 1.3671 1.6809 0.3259
H 1.4810 -1.2452 -2.7030
C -1.1931 -1.8271 2.1213
H 1.8852 0.9117 -1.1644
H 2.9268 -1.3003 -1.0686
C 1.0887 -2.1590 -0.3171

Harmonic vibrations (cm^-1): 26, 32, 53, 62, 82, 97, 104, 150, 157, 174, 187, 200, 219, 227, 229, 269, 283, 294, 312, 330, 338, 365, 370, 391, 440, 453, 460, 474, 488, 508, 536, 601, 618, 626, 634, 679, 680, 686, 704, 730, 744, 770, 818, 820, 858, 886, 908, 919, 941, 962, 984, 989, 1015, 1020, 1039, 1048, 1063, 1071, 1078, 1084, 1088, 1094, 1119, 1143, 1162, 1178, 1184, 1190, 1214, 1232, 1252, 1260, 1265, 1280, 1288, 1312, 1325, 1332, 1333, 1345, 1350, 1371, 1381, 1384, 1395, 1396, 1410, 1423, 1426, 1436, 1454, 1485, 1490, 1491, 1495, 1496, 1503, 1509, 1511, 1519, 1525, 1528, 1568, 2945, 2959, 3049, 3060, 3065, 3067, 3070, 3076, 3079, 3088, 3093, 3106, 3111, 3112, 3139, 3143, 3148, 3163, 3176, 3528
Zero-point energy: 919 kJ/mol
Entropy at 298.15 K (vibrations below 60 cm^-1 counted as 60): 618.2 J/(mol K)
Rotational constants (GHz): 0.371, 0.189, 0.172

### Cc1nnc(Cl)n1[C@@H](C)[C@@]12CNCC[C@H]1CC[C@@H]2OC(F)(F)F, C14H20ClF3N4O

43
C14H20ClF3N4O
C 0.2744 0.3288 1.8676
F -0.8550 3.1090 -2.1007
H -2.1860 -0.3355 2.9199
H 0.5432 0.0944 -3.3448
H -2.0683 0.8080 0.7280
C 1.7032 1.8532 0.7056
C 2.0765 -0.7786 -0.9238
C 1.6979 0.8614 1.8877
O -0.5636 2.5022 0.0207
N -1.8460 -1.2915 1.0467
F 0.6151 4.1399 -0.9311
Cl -0.0442 -4.0677 0.2606
N -0.0905 -1.8147 -1.2276
H 0.7114 1.4825 -1.2337
H 2.4185 0.0545 1.7471
H 0.0514 -0.6477 3.7709
H -2.7962 -1.5905 0.8805
C -0.1171 -0.8666 2.7149
H 2.7924 -0.3854 -0.2094
H -1.9350 -0.1930 -0.7177
H -1.0256 -0.2447 -4.0777
C -0.4893 -3.1123 -1.0727
H 2.4638 -1.7231 -1.3021
C -0.5651 3.5103 -0.8532
C -1.5974 -1.1538 2.4768
H -0.9389 0.6495 -2.5596
C -0.4943 -0.1612 -3.1339
C 0.7172 -1.0479 -0.2742
H 2.0152 -0.0878 -1.7616
N -1.2827 -2.4804 -2.9572
H -1.8921 -2.0811 2.9661
C -0.6182 -1.4730 -2.4490
H 1.9428 1.3491 2.8296
C 0.4763 1.5070 -0.1734
C -1.5689 -0.0676 0.2996
N -1.1959 -3.5407 -2.0737
H -0.3677 1.1590 2.1898
H 0.8884 -1.7560 0.5308
C -0.0559 0.1641 0.3630
H 0.4759 -1.7496 2.4700
H 1.5891 2.8748 1.0593
F -1.4810 4.3862 -0.4825
H 2.6220 1.8164 0.1244

Harmonic vibrations (cm^-1): 30, 40, 48, 59, 80, 83, 134, 142, 151, 173, 186, 200, 213, 229, 238, 259, 268, 305, 327, 334, 339, 369, 413, 432, 442, 447, 469, 480, 498, 505, 517, 558, 606, 625, 634, 655, 679, 683, 700, 728, 739, 779, 805, 823, 864, 886, 910, 918, 930, 976, 980, 988, 1009, 1017, 1024, 1034, 1063, 1068, 1074, 1079, 1110, 1131, 1143, 1145, 1151, 1173, 1178, 1185, 1207, 1230, 1240, 1255, 1257, 1272, 1293, 1318, 1320, 1327, 1332, 1338, 1347, 1358, 1360, 1377, 1405, 1416, 1421, 1427, 1428, 1435, 1447, 1483, 1484, 1492, 1495, 1500, 1509, 1510, 1514, 1521, 1524, 1528, 1569, 2940, 2988, 3008, 3043, 3055, 3057, 3065, 3084, 3086, 3092, 3104, 3109, 3121, 3127, 3129, 3137, 3142, 3155, 3166, 3551
Zero-point energy: 919 kJ/mol
Entropy at 298.15 K (vibrations below 60 cm^-1 counted as 60): 618.0 J/(mol K)
Rotational constants (GHz): 0.395, 0.185, 0.157

### Cc1nnc(Cl)n1[C@@H](C)[C@]12CNCC[C@@H]1CC[C@@H]2OC(F)(F)F, C14H20ClF3N4O

43
C14H20ClF3N4O
F 0.2893 -1.6668 3.7306
H -0.5075 -2.3651 -3.0804
H -0.9424 -1.6919 1.3855
H 1.9965 -0.8972 -2.0049
F 0.6620 -3.2080 2.2860
H 2.0410 0.8606 2.5084
O 0.9878 -1.0858 1.6989
H -2.3123 -1.0047 -3.6480
C -1.8217 -0.0919 -0.3862
H -3.3807 0.3621 -1.7976
C -1.9572 0.9603 0.7186
N 1.6520 3.4412 0.9528
C -0.3542 -0.5695 -0.3034
C -1.0176 0.4245 1.8319
H -2.7508 -1.9366 -2.2085
C -2.3142 0.1291 -1.8044
C 0.4282 2.9261 -0.7147
H -1.8038 0.9562 -2.2869
H -1.5588 0.1412 2.7317
C 2.0740 -0.2306 -1.1499
C -2.0775 -1.1559 -2.5955
C 1.0533 -1.9887 2.6805
H 2.4328 -0.7984 -0.2966
F 2.3087 -2.0719 3.0858
N 0.8991 1.7288 -0.2308
H 0.6874 -2.3261 -1.1010
H 3.2965 2.0430 2.1381
N -0.6758 -1.5626 -2.4903
C 2.5928 1.3376 1.7052
H 2.8016 0.5410 -1.3955
H -2.3943 -0.9590 -0.0264
H -1.6460 1.9477 0.3852
C 0.7117 0.4181 -0.8969
N 0.8289 3.9487 -0.0276
H 0.3192 0.6846 -1.8752
Cl -0.5036 3.0928 -2.1280
C -0.2993 -1.8681 -1.1147
H -0.2747 1.1648 2.1181
H 3.1390 0.5682 1.1700
C -0.3342 -0.8045 1.2024
H -2.9876 1.0450 1.0594
C 1.7084 2.1399 0.8166
H -0.9962 -2.5784 -0.6421

Harmonic vibrations (cm^-1): 10, 23, 50, 63, 74, 108, 124, 144, 147, 174, 188, 200, 212, 224, 251, 259, 292, 314, 327, 332, 342, 372, 398, 414, 439, 457, 471, 476, 490, 516, 534, 548, 578, 612, 631, 652, 673, 683, 691, 727, 735, 774, 800, 839, 866, 888, 910, 926, 957, 978, 980, 1000, 1013, 1026, 1031, 1063, 1068, 1070, 1086, 1096, 1105, 1114, 1136, 1154, 1168, 1169, 1188, 1207, 1214, 1229, 1239, 1249, 1267, 1277, 1303, 1310, 1317, 1320, 1325, 1342, 1352, 1358, 1372, 1383, 1391, 1409, 1420, 1424, 1428, 1435, 1465, 1483, 1487, 1493, 1499, 1502, 1504, 1510, 1514, 1517, 1524, 1535, 1558, 2936, 2940, 2958, 3057, 3060, 3061, 3076, 3083, 3089, 3092, 3108, 3114, 3121, 3137, 3142, 3156, 3159, 3161, 3175, 3547
Zero-point energy: 919 kJ/mol
Entropy at 298.15 K (vibrations below 60 cm^-1 counted as 60): 615.9 J/(mol K)
Rotational constants (GHz): 0.343, 0.218, 0.165